## Computed effects of one substituent (isolated molecules)

### Length of the C-C bond

substituent	molecule	length of the C-C bond (Å)
methoxy	COC(=O)CC(F)(F)F	1.509
acetyl	CC(=O)C(=O)CC(F)(F)F	1.511
fluoromethyl	O=C(CF)CC(F)(F)F	1.512
H	O=CCC(F)(F)F	1.512
cyanomethyl	N#CCC(=O)CC(F)(F)F	1.518
mercapto	O=C(S)CC(F)(F)F	1.520
propargyl	C#CCC(=O)CC(F)(F)F	1.521
2-hydroxyethyl	O=C(CCO)CC(F)(F)F	1.522
aminomethyl	NCC(=O)CC(F)(F)F	1.525
tert-butyl	CC(C)(C)C(=O)CC(F)(F)F	1.525
allyl	C=CCC(=O)CC(F)(F)F	1.525
ethyl	CCC(=O)CC(F)(F)F	1.526

### Length of the C-S bond

substituent	molecule	length of the C-S bond (Å)
methylsulfonyl	CS(=O)(=O)CNS(=O)(=O)CBr	1.778
methoxycarbonyl	COC(=O)CNS(=O)(=O)CBr	1.778
acetamido	CC(=O)NCNS(=O)(=O)CBr	1.778
acetyl	CC(=O)CNS(=O)(=O)CBr	1.778
nitro	O=[N+]([O-])CNS(=O)(=O)CBr	1.778
chloro	O=S(=O)(CBr)NCCl	1.781
trifluoromethyl	O=S(=O)(CBr)NCC(F)(F)F	1.781
dimethylamino	CN(C)CNS(=O)(=O)CBr	1.786
H	CNS(=O)(=O)CBr	1.787
ethyl	CCCNS(=O)(=O)CBr	1.787
aminomethyl	NCCNS(=O)(=O)CBr	1.788
carbamoyl	NC(=O)CNS(=O)(=O)CBr	1.790

### Length of the C=O bond

substituent	molecule	length of the C=O bond (Å)
chloro	CN(CCl)C(=O)CC(F)(F)F	1.213
ethynyl	C#CCN(C)C(=O)CC(F)(F)F	1.217
formyl	CN(CC=O)C(=O)CC(F)(F)F	1.218
vinyl	C=CCN(C)C(=O)CC(F)(F)F	1.219
tert-butyl	CN(CC(C)(C)C)C(=O)CC(F)(F)F	1.220
mercapto	CN(CS)C(=O)CC(F)(F)F	1.220
ethyl	CCCN(C)C(=O)CC(F)(F)F	1.221
cyclopropyl	CN(CC1CC1)C(=O)CC(F)(F)F	1.221
methyl	CCN(C)C(=O)CC(F)(F)F	1.221
phenyl	CN(Cc1ccccc1)C(=O)CC(F)(F)F	1.222
amino	CN(CN)C(=O)CC(F)(F)F	1.223
carbamoyl	CN(CC(N)=O)C(=O)CC(F)(F)F	1.227